Computed isomers of C14H15N5O3S2 (gas phase, 298.15 K, from a machine-learned potential, ±0.04 eV)

| isomer | ΔH relative to the lowest isomer listed (eV) |
| --- | --- |
| CNc1cnc2c(c1)S[C@H]([N+](=O)[O-])C[C@]2(C)C(=O)Nc1nccs1 | 0.000 |
| C[C@]1(/C=N/O)C[C@@H](NC(=O)c2conn2)S[C@H]1Sc1ccncc1 | 0.896 |